Bond strengths, computed (gas phase, 298.15 K, some bonds left out, ±0.02 eV)

**CC(=O)NC=CCO**

bond	radicals formed	bond dissociation enthalpy (eV)
C-H	CC(=O)NC=[C]CO + [H]	4.875
C-N	CC([NH])=O + [CH]=CCO	4.846
C-H	CC(=O)N[C]=CCO + [H]	4.816
O-H	CC(=O)NC=CC[O] + [H]	4.513
C-C	[CH]=CNC(C)=O + [CH2]O	4.349
C-H	[CH2]C(=O)NC=CCO + [H]	4.270
N-H	CC(=O)[N]C=CCO + [H]	4.180
C-C	[CH3] + O=[C]NC=CCO	3.877
C-N	C[C]=O + [NH]C=CCO	3.637
C-H	CC(=O)NC=C[CH]O + [H]	3.420
C-O	[CH2]C=CNC(C)=O + [OH]	3.405

**COCC(=O)CC1CC1**

bond	radicals formed	bond dissociation enthalpy (eV)
C-H	COCC(=O)CC1[CH]C1 + [H]	4.704
C-H	COCC(=O)C[C]1CC1 + [H]	4.621
C-H	[CH2]OCC(=O)CC1CC1 + [H]	4.199
C-C	[CH2]C(=O)COC + [CH]1CC1	3.968
C-H	COCC(=O)[CH]C1CC1 + [H]	3.761
C-H	CO[CH]C(=O)CC1CC1 + [H]	3.648
C-O	[CH3] + [O]CC(=O)CC1CC1	3.572
C-C	COC[C]=O + [CH2]C1CC1	3.493
C-C	[CH2]OC + O=[C]CC1CC1	3.408
C-O	C[O] + [CH2]C(=O)CC1CC1	3.394

**O=[N+]([O-])CCCBr**

bond	radicals formed	bond dissociation enthalpy (eV)
C-H	O=[N+]([O-])CC[CH]Br + [H]	4.284
C-H	O=[N+]([O-])C[CH]CBr + [H]	4.247
C-H	O=[N+]([O-])[CH]CCBr + [H]	4.207
C-C	[CH2]C[N+](=O)[O-] + [CH2]Br	3.930
C-C	[CH2][N+](=O)[O-] + [CH2]CBr	3.819
C-Br	[CH2]CC[N+](=O)[O-] + [Br]	3.073
C-N	O=[N+][O-] + [CH2]CCBr	2.671

**NCCOCN**

bond	radicals formed	bond dissociation enthalpy (eV)
N-H	[NH]COCCN + [H]	4.440
N-H	[NH]CCOCN + [H]	4.396
C-H	N[CH]OCCN + [H]	4.147
C-H	NC[CH]OCN + [H]	4.145
C-H	N[CH]COCN + [H]	3.999
C-N	[CH2]OCCN + [NH2]	3.816
C-N	[NH2] + [CH2]COCN	3.779
C-O	[CH2]CN + NC[O]	3.751
C-O	NCC[O] + [CH2]N	3.642
C-C	[CH2]N + [CH2]OCN	3.464

**B(CC1CO1)C1CO1**

bond	radicals formed	bond dissociation enthalpy (eV)
C-B	[BH]CC1CO1 + [CH]1CO1	4.710
B-H	[B](CC1CO1)C1CO1 + [H]	4.543
C-H	B(CC1[CH]O1)C1CO1 + [H]	4.493
C-H	B(C[C]1CO1)C1CO1 + [H]	4.458
C-H	B(CC1CO1)C1[CH]O1 + [H]	4.455
C-B	[BH]C1CO1 + [CH2]C1CO1	4.433
C-H	B([CH]C1CO1)C1CO1 + [H]	3.848
C-C	[CH2]BC1CO1 + [CH]1CO1	3.844
C-H	B(CC1CO1)[C]1CO1 + [H]	3.777

**C[N+](C)([O-])CCCC#N**

bond	radicals formed	bond dissociation enthalpy (eV)
C-C	[CH2]CC[N+](C)(C)[O-] + [C]#N	5.287
C-H	[CH2][N+](C)([O-])CCCC#N + [H]	4.429
C-H	C[N+](C)([O-])[CH]CCC#N + [H]	4.333
C-H	C[N+](C)([O-])C[CH]CC#N + [H]	4.285
C-H	C[N+](C)([O-])CC[CH]C#N + [H]	4.039
C-C	[CH2][N+](C)(C)[O-] + [CH2]CC#N	4.019
C-C	[CH2]C[N+](C)(C)[O-] + [CH2]C#N	3.644

**CC(CC#N)ON=O**

bond	radicals formed	bond dissociation enthalpy (eV)
C-C	[CH2]C(C)ON=O + [C]#N	5.233
C-H	[CH2]C(CC#N)ON=O + [H]	4.478
C-H	CC([CH]C#N)ON=O + [H]	4.101
C-O	C[CH]CC#N + [O]N=O	2.638
N-O	CC([O])CC#N + [N]=O	1.817

**CC(=O)NCCOO**

bond	radicals formed	bond dissociation enthalpy (eV)
N-H	CC(=O)[N]CCOO + [H]	4.735
C-N	CC([NH])=O + [CH2]COO	4.408
C-N	C[C]=O + [NH]CCOO	4.365
C-H	[CH2]C(=O)NCCOO + [H]	4.280
C-H	CC(=O)N[CH]COO + [H]	4.227
C-C	[CH3] + O=[C]NCCOO	3.939
O-H	CC(=O)NCCO[O] + [H]	3.892
C-O	[CH2]CNC(C)=O + [O]O	3.298
O-O	CC(=O)NCC[O] + [OH]	2.096